Computed conformers (isolated molecules, atoms numbered as in the SMILES, hydrogens last, from a machine-learned potential, ±0.004 eV):

**C#CC[C@H](CN)CC(C)=O**

conformer: shape | ΔE (eV)
1: C2-C3-C4-C5 -174°; C3-C4-C5-N6 -171°; C4-C5-N6-H17 -62°; C3-C4-C7-C8 -160°; C4-C7-C8-C9 -150° | 0.000
2: C2-C3-C4-C5 -173°; C3-C4-C5-N6 -62°; C4-C5-N6-H17 -162°; C3-C4-C7-C8 -167°; C4-C7-C8-C9 -171° | 0.034
3: C2-C3-C4-C5 -63°; C3-C4-C5-N6 173°; C4-C5-N6-H17 -70°; C3-C4-C7-C8 -74°; C4-C7-C8-C9 178° | 0.038
4: C2-C3-C4-C5 63°; C3-C4-C5-N6 -87°; C4-C5-N6-H17 -172°; C3-C4-C7-C8 -179°; C4-C7-C8-C9 -151° | 0.045
5: C2-C3-C4-C5 -175°; C3-C4-C5-N6 68°; C4-C5-N6-H17 60°; C3-C4-C7-C8 -164°; C4-C7-C8-C9 -173° | 0.069

**C#CC[C@H](CN)CCC**

1: C2-C3-C4-C5 57°; C3-C4-C5-N6 51°; C4-C5-N6-H16 165°; C3-C4-C7-C8 -174°; C4-C7-C8-C9 175° | 0.000
2: C2-C3-C4-C5 -65°; C3-C4-C5-N6 -66°; C4-C5-N6-H16 -78°; C3-C4-C7-C8 -179°; C4-C7-C8-C9 174° | 0.000
3: C2-C3-C4-C5 -66°; C3-C4-C5-N6 -65°; C4-C5-N6-H16 165°; C3-C4-C7-C8 178°; C4-C7-C8-C9 59° | 0.013
4: C2-C3-C4-C5 -65°; C3-C4-C5-N6 -64°; C4-C5-N6-H16 -78°; C3-C4-C7-C8 -71°; C4-C7-C8-C9 -177° | 0.014
5: C2-C3-C4-C5 68°; C3-C4-C5-N6 173°; C4-C5-N6-H16 -55°; C3-C4-C7-C8 -57°; C4-C7-C8-C9 -173° | 0.023

**C#CC[C@H](CN)COC(F)(F)F**

1: C2-C3-C4-C5 -175°; C3-C4-C5-N6 173°; C4-C5-N6-H19 165°; C3-C4-C7-O8 60°; C4-C7-O8-C9 178° | 0.000
2: C2-C3-C4-C5 61°; C3-C4-C5-N6 173°; C4-C5-N6-H19 -73°; C3-C4-C7-O8 -62°; C4-C7-O8-C9 -178° | 0.001
3: C2-C3-C4-C5 -179°; C3-C4-C5-N6 -67°; C4-C5-N6-H19 159°; C3-C4-C7-O8 178°; C4-C7-O8-C9 -173° | 0.009
4: C2-C3-C4-C5 -64°; C3-C4-C5-N6 173°; C4-C5-N6-H19 -73°; C3-C4-C7-O8 -63°; C4-C7-O8-C9 -176° | 0.019
5: C2-C3-C4-C5 -173°; C3-C4-C5-N6 65°; C4-C5-N6-H19 73°; C3-C4-C7-O8 -174°; C4-C7-O8-C9 179° | 0.024

**C#CC[C@H](CN)C[S@](C)=O**

1: C2-C3-C4-C5 -61°; C3-C4-C5-N6 -175°; C4-C5-N6-H17 87°; C3-C4-C7-S8 69°; C4-C7-S8-C9 -173°; hydrogen bond N6-H···O10 2.20 Å | 0.000
2: C2-C3-C4-C5 -176°; C3-C4-C5-N6 -177°; C4-C5-N6-H17 -49°; C3-C4-C7-S8 70°; C4-C7-S8-C9 -169°; hydrogen bond N6-H···O10 2.24 Å | 0.007
3: C2-C3-C4-C5 68°; C3-C4-C5-N6 65°; C4-C5-N6-H17 74°; C3-C4-C7-S8 -166°; C4-C7-S8-C9 170° | 0.010
4: C2-C3-C4-C5 -65°; C3-C4-C5-N6 162°; C4-C5-N6-H17 81°; C3-C4-C7-S8 -175°; C4-C7-S8-C9 45°; hydrogen bond N6-H···O10 1.99 Å | 0.044
5: C2-C3-C4-C5 69°; C3-C4-C5-N6 66°; C4-C5-N6-H17 -165°; C3-C4-C7-S8 -148°; C4-C7-S8-C9 76° | 0.066

**C#CC[C@H](CN)C[S@@](C)=O**

1: C2-C3-C4-C5 -66°; C3-C4-C5-N6 -69°; C4-C5-N6-H17 154°; C3-C4-C7-S8 178°; C4-C7-S8-C9 172°; hydrogen bond N6-H···O10 2.22 Å | 0.000
2: C2-C3-C4-C5 65°; C3-C4-C5-N6 175°; C4-C5-N6-H17 174°; C3-C4-C7-S8 -66°; C4-C7-S8-C9 -170° | 0.042
3: C2-C3-C4-C5 -63°; C3-C4-C5-N6 175°; C4-C5-N6-H17 -67°; C3-C4-C7-S8 -71°; C4-C7-S8-C9 -171° | 0.088
4: C2-C3-C4-C5 -175°; C3-C4-C5-N6 164°; C4-C5-N6-H17 64°; C3-C4-C7-S8 -167°; C4-C7-S8-C9 168°; hydrogen bond N6-H···O10 2.04 Å | 0.090
5: C2-C3-C4-C5 -171°; C3-C4-C5-N6 178°; C4-C5-N6-H17 -75°; C3-C4-C7-S8 77°; C4-C7-S8-C9 -172° | 0.091

**C#CC[C@H](CN)Cc1ccc(Cl)cc1**

1: C2-C3-C4-C5 66°; C3-C4-C5-N6 62°; C4-C5-N6-H21 75°; C3-C4-C7-C8 -59°; C4-C7-C8-C9 -79° | 0.000
2: C2-C3-C4-C5 63°; C3-C4-C5-N6 170°; C4-C5-N6-H21 168°; C3-C4-C7-C8 -62°; C4-C7-C8-C9 -78° | 0.013
3: C2-C3-C4-C5 -175°; C3-C4-C5-N6 62°; C4-C5-N6-H21 71°; C3-C4-C7-C8 61°; C4-C7-C8-C9 -89° | 0.021
4: C2-C3-C4-C5 -171°; C3-C4-C5-N6 64°; C4-C5-N6-H21 71°; C3-C4-C7-C8 -169°; C4-C7-C8-C9 70° | 0.032
5: C2-C3-C4-C5 65°; C3-C4-C5-N6 173°; C4-C5-N6-H21 -54°; C3-C4-C7-C8 -60°; C4-C7-C8-C9 102° | 0.042